**Reaction energies, calculated (gas phase, 298.15 K, machine-learned potential, ±3 kJ/mol)**

reaction: type | ΔH (kJ/mol)
C#Cc1ccccc1C + nitric acid (O[N+](=O)[O-]) = C#Cc1cccc([N+](=O)[O-])c1C + water (O): nitration of the aromatic ring with nitric acid | -113
C#Cc1ccccc1C + chlorine (ClCl) = C#Cc1ccccc1CCl + hydrogen chloride (Cl): chlorination of a saturated carbon | -111
C#Cc1ccccc1C + hydrogen ([H][H]) = C=Cc1ccccc1C: hydrogenation of the C#C bond to C=C | -164
C#Cc1ccccc1C + nitric acid (O[N+](=O)[O-]) = C#Cc1cc([N+](=O)[O-])ccc1C + water (O): nitration of the aromatic ring with nitric acid | -126
C#Cc1ccccc1C + chlorine (ClCl) = C#Cc1cc(Cl)ccc1C + hydrogen chloride (Cl): chlorination of the aromatic ring | -121
C#Cc1ccccc1C + methane (C) = acetylene (C#C) + Cc1ccccc1C: exchange of groups with methane | 36
C#Cc1ccccc1C + chlorine (ClCl) = C#Cc1ccc(Cl)cc1C + hydrogen chloride (Cl): chlorination of the aromatic ring | -123
C#Cc1ccccc1F + chlorine (ClCl) = C#Cc1c(F)cccc1Cl + hydrogen chloride (Cl): chlorination of the aromatic ring | -116
C#Cc1ccccc1F + nitric acid (O[N+](=O)[O-]) = C#Cc1ccc([N+](=O)[O-])cc1F + water (O): nitration of the aromatic ring with nitric acid | -120
C#Cc1ccccc1F + hydrogen ([H][H]) = C=Cc1ccccc1F: hydrogenation of the C#C bond to C=C | -174
C#Cc1ccccc1F + nitric acid (O[N+](=O)[O-]) = C#Cc1c(F)cccc1[N+](=O)[O-] + water (O): nitration of the aromatic ring with nitric acid | -100
C#Cc1ccccc1F + chlorine (ClCl) = C#Cc1ccc(Cl)cc1F + hydrogen chloride (Cl): chlorination of the aromatic ring | -119
C#Cc1ccccc1F + methane (C) = acetylene (C#C) + Cc1ccccc1F: exchange of groups with methane | 26
C#Cc1ccccc1N + hydrogen ([H][H]) = C=Cc1ccccc1N: hydrogenation of the C#C bond to C=C | -160
C#Cc1ccccc1N + methane (C) = acetylene (C#C) + Cc1ccccc1N: exchange of groups with methane | 41
C#Cc1ccccc1N + nitric acid (O[N+](=O)[O-]) = C#Cc1c(N)cccc1[N+](=O)[O-] + water (O): nitration of the aromatic ring with nitric acid | -109
C#Cc1ccccc1N + chlorine (ClCl) = C#Cc1cc(Cl)ccc1N + hydrogen chloride (Cl): chlorination of the aromatic ring | -120
C#Cc1ccccc1N + chlorine (ClCl) = C#Cc1c(N)cccc1Cl + hydrogen chloride (Cl): chlorination of the aromatic ring | -120
C#Cc1ccccc1N + nitric acid (O[N+](=O)[O-]) = C#Cc1cc([N+](=O)[O-])ccc1N + water (O): nitration of the aromatic ring with nitric acid | -133